Bond strengths (calculated, isolated molecules, 298.15 K, ±1.9 kJ/mol)

O=C=C(Cl)CC(=O)O:

bond  radicals formed            bond dissociation enthalpy (kJ/mol)
O-H   [O]C(=O)CC(Cl)=C=O + [H]   460
C-O   O=[C]CC(Cl)=C=O + [OH]     456
C-H   O=C=C(Cl)[CH]C(=O)O + [H]  356
C-C   O=C=[C]Cl + [CH2]C(=O)O    355
C-C   [CH2]C(Cl)=C=O + O=[C]O    331
C-Cl  O=C=[C]CC(=O)O + [Cl]      324

O=C=C(Cl)CCF:

bond  radicals formed          bond dissociation enthalpy (kJ/mol)
C-F   [CH2]CC(Cl)=C=O + [F]    473
C-H   O=C=C(Cl)C[CH]F + [H]    419
C-C   O=C=[C]Cl + [CH2]CF      383
C-H   O=C=C(Cl)[CH]CF + [H]    375
C-C   [CH2]C(Cl)=C=O + [CH2]F  337
C-Cl  O=C=[C]CCF + [Cl]        327

O=C=C(O)CC1CCC1:

bond  radicals formed            bond dissociation enthalpy (kJ/mol)
C-H   O=C=C(O)CC1[CH]CC1 + [H]   420
C-H   O=C=C(O)CC1C[CH]C1 + [H]   418
C-H   O=C=C(O)C[C]1CCC1 + [H]    412
C-O   O=C=[C]CC1CCC1 + [OH]      363
C-C   O=C=[C]O + [CH2]C1CCC1     347
C-H   O=C=C(O)[CH]C1CCC1 + [H]   325
O-H   [O]C(=C=O)CC1CCC1 + [H]    286
C-C   [CH2]C(O)=C=O + [CH]1CCC1  283